# Bond lengths and angles (calculated, gas phase, atoms numbered as in the SMILES, hydrogens last)

## C=CCCC(=O)N(C)C[Si](C)(C)C

bond	length (Å)
C1=C2	1.333
C2-C3	1.497
C3-C4	1.526
C4-C5	1.521
C5=O6	1.226
C5-N7	1.357
N7-C8	1.448
N7-C9	1.465
C9-Si10	1.892
Si10-C11	1.872
Si10-C12	1.861
Si10-C13	1.868
C1-H14	1.083
C1-H15	1.081
C2-H16	1.083
C3-H17	1.090
C3-H18	1.091
C4-H19	1.091
C4-H20	1.093
C8-H21	1.093
C8-H22	1.088
C8-H23	1.085
C9-H24	1.093
C9-H25	1.091
C11-H26	1.091
C11-H27	1.091
C11-H28	1.091
C12-H29	1.091
C12-H30	1.090
C12-H31	1.089
C13-H32	1.091
C13-H33	1.091
C13-H34	1.091

angle	value (degrees)
C1-C2-C3	123.9
C2-C3-C4	112.4
C3-C4-C5	112.0
C4-C5-O6	121.4
C4-C5-N7	117.3
O6-C5-N7	121.3
C5-N7-C8	124.2
C5-N7-C9	118.3
C8-N7-C9	116.9
N7-C9-Si10	113.3
C9-Si10-C11	109.4
C9-Si10-C12	109.8
C9-Si10-C13	107.6
C11-Si10-C12	109.5

## C=CCCC(=O)N(C)Cc1ccc(C)cc1

bond	length (Å)
C1=C2	1.333
C2-C3	1.497
C3-C4	1.526
C4-C5	1.520
C5=O6	1.224
C5-N7	1.363
N7-C8	1.448
N7-C9	1.458
C9-C10	1.507
C10:C11	1.390
C11:C12	1.393
C12:C13	1.392
C13-C14	1.503
C13:C15	1.397
C15:C16	1.387
C16:C10	1.397
C1-H17	1.083
C1-H18	1.081
C2-H19	1.083
C3-H20	1.091
C3-H21	1.090
C4-H22	1.091
C4-H23	1.093
C8-H24	1.092
C8-H25	1.083
C8-H26	1.090
C9-H27	1.091
C9-H28	1.086
C11-H29	1.083
C12-H30	1.082
C14-H31	1.091
C14-H32	1.088
C14-H33	1.089
C15-H34	1.083
C16-H35	1.082

angle	value (degrees)
C1-C2-C3	123.7
C2-C3-C4	112.6
C3-C4-C5	112.1
C4-C5-O6	121.0
C4-C5-N7	117.3
O6-C5-N7	121.7
C5-N7-C8	124.4
C5-N7-C9	118.4
C8-N7-C9	115.4
N7-C9-C10	112.7
C9-C10-C11	121.2
C9-C10-C16	120.1
C11-C10-C16	118.6
C10-C11-C12	120.8

## C=CCCN(C)C(=O)CC(=C)C

bond	length (Å)
C1=C2	1.332
C2-C3	1.496
C3-C4	1.532
C4-N5	1.450
N5-C6	1.450
N5-C7	1.361
C7=O8	1.224
C7-C9	1.523
C9-C10	1.508
C10=C11	1.335
C10-C12	1.498
C1-H13	1.083
C1-H14	1.080
C2-H15	1.085
C3-H16	1.091
C3-H17	1.093
C4-H18	1.085
C4-H19	1.094
C6-H20	1.090
C6-H21	1.091
C6-H22	1.084
C9-H23	1.090
C9-H24	1.089
C11-H25	1.082
C11-H26	1.082
C12-H27	1.088
C12-H28	1.091
C12-H29	1.091

angle	value (degrees)
C1-C2-C3	124.1
C2-C3-C4	112.7
C3-C4-N5	112.7
C4-N5-C6	116.7
C4-N5-C7	125.5
C6-N5-C7	117.7
N5-C7-O8	121.5
N5-C7-C9	118.7
O8-C7-C9	119.7
C7-C9-C10	113.3
C9-C10-C11	121.2
C9-C10-C12	116.3
C11-C10-C12	122.5

## C=CCCN(C)C(=O)CC1CCC1

bond	length (Å)
C1=C2	1.332
C2-C3	1.496
C3-C4	1.532
C4-N5	1.452
N5-C6	1.448
N5-C7	1.366
C7=O8	1.223
C7-C9	1.518
C9-C10	1.510
C10-C11	1.545
C11-C12	1.545
C12-C13	1.545
C13-C10	1.543
C1-H14	1.081
C1-H15	1.083
C2-H16	1.084
C3-H17	1.092
C3-H18	1.093
C4-H19	1.086
C4-H20	1.091
C6-H21	1.089
C6-H22	1.086
C6-H23	1.093
C9-H24	1.094
C9-H25	1.093
C10-H26	1.089
C11-H27	1.088
C11-H28	1.091
C12-H29	1.089
C12-H30	1.087
C13-H31	1.086
C13-H32	1.092

angle	value (degrees)
C1-C2-C3	124.0
C2-C3-C4	111.7
C3-C4-N5	112.2
C4-N5-C6	116.7
C4-N5-C7	118.3
C6-N5-C7	122.6
N5-C7-O8	122.0
N5-C7-C9	116.7
O8-C7-C9	121.2
C7-C9-C10	111.6
C9-C10-C11	118.2
C9-C10-C13	118.5
C11-C10-C13	88.2
C10-C11-C12	88.2

## C=CCCN(C)C(=O)CCO

bond	length (Å)
C1=C2	1.332
C2-C3	1.496
C3-C4	1.531
C4-N5	1.453
N5-C6	1.449
N5-C7	1.358
C7=O8	1.229
C7-C9	1.517
C9-C10	1.520
C10-O11	1.411
C1-H12	1.080
C1-H13	1.083
C2-H14	1.085
C3-H15	1.092
C3-H16	1.093
C4-H17	1.091
C4-H18	1.086
C6-H19	1.085
C6-H20	1.088
C6-H21	1.093
C9-H22	1.092
C9-H23	1.092
C10-H24	1.093
C10-H25	1.089
O11-H26	0.964

angle	value (degrees)
C1-C2-C3	124.0
C2-C3-C4	111.8
C3-C4-N5	112.3
C4-N5-C6	116.8
C4-N5-C7	118.9
C6-N5-C7	122.7
N5-C7-O8	121.9
N5-C7-C9	117.3
O8-C7-C9	120.8
C7-C9-C10	111.0
C9-C10-O11	112.1

## C=CCCN(C)C(=O)CCOC

bond	length (Å)
C1=C2	1.332
C2-C3	1.495
C3-C4	1.529
C4-N5	1.453
N5-C6	1.448
N5-C7	1.362
C7=O8	1.224
C7-C9	1.514
C9-C10	1.511
C10-O11	1.412
O11-C12	1.408
C1-H13	1.080
C1-H14	1.083
C2-H15	1.085
C3-H16	1.092
C3-H17	1.092
C4-H18	1.088
C4-H19	1.091
C6-H20	1.093
C6-H21	1.085
C6-H22	1.088
C9-H23	1.092
C9-H24	1.091
C10-H25	1.094
C10-H26	1.094
C12-H27	1.094
C12-H28	1.086
C12-H29	1.094

angle	value (degrees)
C1-C2-C3	124.5
C2-C3-C4	111.1
C3-C4-N5	112.7
C4-N5-C6	117.2
C4-N5-C7	117.6
C6-N5-C7	123.4
N5-C7-O8	121.5
N5-C7-C9	117.3
O8-C7-C9	121.2
C7-C9-C10	111.1
C9-C10-O11	107.2
C10-O11-C12	111.3